Electron affinities of radicals (calculated, isolated molecules, 298.15 K, from a machine-learned potential, ±0.02 eV)

radical	anion	electron affinity (eV)
[N-]=[N+]=NCC(O)[CH]C(N)=O	[N-]=[N+]=NCC(O)[CH-]C(N)=O	2.294
[N-]=[N+]=NCC([O])CCc1ccccc1	[N-]=[N+]=NCC([O-])CCc1ccccc1	2.646
[N-]=[N+]=NC(=O)CC([O])Cc1ccccc1	[N-]=[N+]=NC(=O)CC([O-])Cc1ccccc1	2.650
[N-]=[N+]=NC(=O)[CH]C(O)Cc1ccccc1	[N-]=[N+]=NC(=O)[CH-]C(O)Cc1ccccc1	2.701
[N-]=[N+]=NCC(O)CC[O]	[N-]=[N+]=NCC(O)CC[O-]	2.888
[N-]=[N+]=NCC([O])CCO	[N-]=[N+]=NCC([O-])CCO	3.007
C#CCCC(=NCB([O])O)OC	C#CCCC(=NCB([O-])O)OC	3.117
[C]#CCC(=NC)OC	[C-]#CCC(=NC)OC	3.156
[N-]=[N+]=NCC([O])C[N+](=O)[O-]	[N-]=[N+]=NCC([O-])C[N+](=O)[O-]	3.214
[N-]=[N+]=NCC([O])CC(N)=O	[N-]=[N+]=NCC([O-])CC(N)=O	3.298
[C]#CCC(=NCc1cccs1)OC	[C-]#CCC(=NCc1cccs1)OC	3.361
[C]#CCCC(=NCB(O)O)OC	[C-]#CCCC(=NCB(O)O)OC	3.478
[N-]=[N+]=NCC(O)CC([NH])=O	[N-]=[N+]=NCC(O)CC([NH-])=O	3.605